## Conformers, computed (gas phase, atoms numbered as in the SMILES, hydrogens last, ±0.004 eV)

### NC/C(=N/O)c1ccc(C(F)(F)F)cc1

| conformer | shape | relative energy (eV) |
| --- | --- | --- |
| 1 | H16-N1-C2-C3 176°; N1-C2-C3-N4 98°; C3-N4-O5-H20 178°; C2-C3-C6-C7 40°; C8-C9-C10-F11 156° | 0.000 |
| 2 | H16-N1-C2-C3 56°; N1-C2-C3-N4 0°; C3-N4-O5-H20 178°; C2-C3-C6-C7 51°; C8-C9-C10-F11 98° | 0.012 |
| 3 | H16-N1-C2-C3 56°; N1-C2-C3-N4 1°; C3-N4-O5-H20 177°; C2-C3-C6-C7 53°; C8-C9-C10-F11 -172° | 0.013 |
| 4 | H16-N1-C2-C3 -172°; N1-C2-C3-N4 -118°; C3-N4-O5-H20 177°; C2-C3-C6-C7 49°; C8-C9-C10-F11 -10° | 0.038 |
| 5 | H16-N1-C2-C3 -174°; N1-C2-C3-N4 123°; C3-N4-O5-H20 -178°; C2-C3-C6-C7 129°; C8-C9-C10-F11 145° | 0.053 |

### NC/C(=N/O)c1ccc([N+](=O)[O-])cc1

| conformer | shape | relative energy (eV) |
| --- | --- | --- |
| 1 | H15-N1-C2-C3 176°; N1-C2-C3-N4 98°; C3-N4-O5-H19 177°; C2-C3-C6-C7 41°; C8-C9-N10-O11 179° | 0.000 |
| 2 | H15-N1-C2-C3 -58°; N1-C2-C3-N4 2°; C3-N4-O5-H19 178°; C2-C3-C6-C7 -123°; C8-C9-N10-O11 1° | 0.021 |
| 3 | H15-N1-C2-C3 -169°; N1-C2-C3-N4 -118°; C3-N4-O5-H19 178°; C2-C3-C6-C7 -127°; C8-C9-N10-O11 -179° | 0.037 |

### NC/C(=N/O)c1ccccc1

| conformer | shape | relative energy (eV) |
| --- | --- | --- |
| 1 | H12-N1-C2-C3 -59°; N1-C2-C3-N4 118°; C3-N4-O5-H16 -177°; C2-C3-C6-C7 -47° | 0.000 |
| 2 | H12-N1-C2-C3 -58°; N1-C2-C3-N4 -2°; C3-N4-O5-H16 -177°; C2-C3-C6-C7 125° | 0.019 |
| 3 | H12-N1-C2-C3 177°; N1-C2-C3-N4 -123°; C3-N4-O5-H16 177°; C2-C3-C6-C7 -131° | 0.062 |
| 4 | H12-N1-C2-C3 40°; N1-C2-C3-N4 -16°; C3-N4-O5-H16 -175°; C2-C3-C6-C7 -54° | 0.073 |